# Computed bond dissociation enthalpies (isolated molecules, 298.15 K, from a machine-learned potential, ±1.9 kJ/mol)

## COCOC(=O)C(O)C(C)C

bond: radicals formed; bond dissociation enthalpy (kJ/mol)
- C-O: methyl radical ([CH3]) + CC(C)C(O)C(=O)OC[O]; 349.1
- C-O: methoxy radical (C[O]) + [CH2]OC(=O)C(O)C(C)C; 375.9
- C-O: [CH2]OC + CC(C)C(O)C([O])=O; 387.5
- C-O: COC[O] + CC(C)C(O)[C]=O; 413.4
- C-C: COCO[C]=O + CC(C)[CH]O; 378.7
- C-O: COCOC(=O)[CH]C(C)C + hydroxyl radical ([OH]); 381.6
- C-C: COCOC(=O)[CH]O + isopropyl radical (C[CH]C); 314.7
- C-C: C[CH]C(O)C(=O)OCOC + methyl radical ([CH3]); 378.8
- C-H: [CH2]OCOC(=O)C(O)C(C)C + hydrogen atom ([H]); 409.6
- C-H: CO[CH]OC(=O)C(O)C(C)C + hydrogen atom ([H]); 415.4
- C-H: COCOC(=O)[C](O)C(C)C + hydrogen atom ([H]); 350.6
- O-H: COCOC(=O)C([O])C(C)C + hydrogen atom ([H]); 462.3
- C-H: COCOC(=O)C(O)[C](C)C + hydrogen atom ([H]); 411.9
- C-H: [CH2]C(C)C(O)C(=O)OCOC + hydrogen atom ([H]); 428.3

## Sc1cncc(Br)c1

- C-S: sulfanyl radical ([SH]) + Brc1c[c]cnc1; 366.3
- C-Br: Sc1c[c]cnc1 + bromine atom ([Br]); 341.0
- S-H: [S]c1cncc(Br)c1 + hydrogen atom ([H]); 340.1
- C-H: Sc1[c]ncc(Br)c1 + hydrogen atom ([H]); 451.1
- C-H: Sc1cn[c]c(Br)c1 + hydrogen atom ([H]); 457.4
- C-H: Sc1[c]c(Br)cnc1 + hydrogen atom ([H]); 476.5

## C=CN1CCC(O)C1

- C-N: vinyl radical ([CH]=C) + OC1CC[N]C1; 399.8
- C-O: C=CN1C[CH]CC1 + hydroxyl radical ([OH]); 395.6
- C-H: [CH]=CN1CCC(O)C1 + hydrogen atom ([H]); 477.4
- C-H: C=[C]N1CCC(O)C1 + hydrogen atom ([H]); 449.4
- C-H: C=CN1[CH]CC(O)C1 + hydrogen atom ([H]); 374.7
- C-H: C=CN1C[CH]C(O)C1 + hydrogen atom ([H]); 412.2
- C-H: C=CN1CC[C](O)C1 + hydrogen atom ([H]); 400.7
- O-H: C=CN1CCC([O])C1 + hydrogen atom ([H]); 444.6
- C-H: C=CN1[CH]C(O)CC1 + hydrogen atom ([H]); 370.1

## O=CC1=CCC1

- C-C: formyl radical ([CH]=O) + [C]1=CCC1; 412.7
- C-H: O=[C]C1=CCC1 + hydrogen atom ([H]); 376.5
- C-H: O=CC1=[C]CC1 + hydrogen atom ([H]); 467.3
- C-H: O=CC1=C[CH]C1 + hydrogen atom ([H]); 362.7
- C-H: O=CC1=CC[CH]1 + hydrogen atom ([H]); 391.6

## COC(=O)c1ccc2nc(CN)[nH]c2c1

- C-O: methyl radical ([CH3]) + NCc1nc2ccc(C([O])=O)cc2[nH]1; 363.2
- C-O: methoxy radical (C[O]) + NCc1nc2ccc([C]=O)cc2[nH]1; 418.3
- C-C: CO[C]=O + NCc1nc2cc[c]cc2[nH]1; 457.0
- C-C: COC(=O)c1ccc2n[c][nH]c2c1 + [CH2]N; 434.6
- C-N: [CH2]c1nc2ccc(C(=O)OC)cc2[nH]1 + amino radical ([NH2]); 317.7
- C-H: [CH2]OC(=O)c1ccc2nc(CN)[nH]c2c1 + hydrogen atom ([H]); 414.2
- C-H: COC(=O)c1[c]cc2nc(CN)[nH]c2c1 + hydrogen atom ([H]); 476.4
- C-H: COC(=O)c1c[c]c2nc(CN)[nH]c2c1 + hydrogen atom ([H]); 479.5
- C-H: COC(=O)c1ccc2nc([CH]N)[nH]c2c1 + hydrogen atom ([H]); 349.0
- N-H: COC(=O)c1ccc2nc(C[NH])[nH]c2c1 + hydrogen atom ([H]); 418.5
- N-H: COC(=O)c1ccc2c(c1)[N]C(CN)=N2 + hydrogen atom ([H]); 423.7
- C-H: COC(=O)c1[c]c2[nH]c(CN)nc2cc1 + hydrogen atom ([H]); 479.1

## O=C1CC(S)CN1O

- C-S: O=C1C[CH]CN1O + sulfanyl radical ([SH]); 303.1
- N-O: O=C1CC(S)C[N]1 + hydroxyl radical ([OH]); 291.3
- C-H: O=C1[CH]C(S)CN1O + hydrogen atom ([H]); 392.3
- C-H: O=C1C[C](S)CN1O + hydrogen atom ([H]); 389.9
- S-H: O=C1CC([S])CN1O + hydrogen atom ([H]); 367.0
- C-H: O=C1CC(S)[CH]N1O + hydrogen atom ([H]); 385.2
- O-H: [O]N1CC(S)CC1=O + hydrogen atom ([H]); 335.9

## Oc1ccc2cccnc2c1

- C-O: hydroxyl radical ([OH]) + [c]1ccc2cccnc2c1; 470.2
- O-H: [O]c1ccc2cccnc2c1 + hydrogen atom ([H]); 367.6
- C-H: Oc1[c]cc2cccnc2c1 + hydrogen atom ([H]); 478.6
- C-H: Oc1c[c]c2cccnc2c1 + hydrogen atom ([H]); 473.0
- C-H: Oc1ccc2[c]ccnc2c1 + hydrogen atom ([H]); 470.1
- C-H: Oc1ccc2c[c]cnc2c1 + hydrogen atom ([H]); 475.4
- C-H: Oc1ccc2cc[c]nc2c1 + hydrogen atom ([H]); 444.1
- C-H: Oc1[c]c2ncccc2cc1 + hydrogen atom ([H]); 484.8

## CC(=O)OCC=CN

- C-C: methyl radical ([CH3]) + NC=CCO[C]=O; 393.6
- C-O: acetyl radical (C[C]=O) + NC=CC[O]; 422.5
- C-O: CC([O])=O + [CH2]C=CN; 311.8
- C-C: [CH2]OC(C)=O + [CH]=CN; 438.5
- C-N: [CH]=CCOC(C)=O + amino radical ([NH2]); 443.7
- C-H: [CH2]C(=O)OCC=CN + hydrogen atom ([H]); 412.5
- C-H: CC(=O)O[CH]C=CN + hydrogen atom ([H]); 354.9
- C-H: CC(=O)OC[C]=CN + hydrogen atom ([H]); 471.5
- C-H: CC(=O)OCC=[C]N + hydrogen atom ([H]); 446.3
- N-H: CC(=O)OCC=C[NH] + hydrogen atom ([H]); 382.3